Relaxed molecules, calculated positions (bohr). Atoms in the order of the SMILES, hydrogens last

25
C9H11F3O2
C 0.090 -7.376 5.032
O -0.406 -5.407 3.309
C -2.586 -5.905 1.879
C -3.085 -3.814 0.061
C -1.653 -1.739 -0.171
C -2.228 0.238 -1.977
C -0.891 2.378 -2.341
C 1.376 3.071 -0.975
C 2.670 5.201 -1.359
O 1.859 6.913 -3.175
C 3.251 9.024 -3.402
F 2.232 10.430 -5.187
F 3.322 10.359 -1.264
F 5.642 8.530 -4.031
H 1.790 -6.875 6.063
H -1.472 -7.611 6.366
H 0.394 -9.169 4.045
H -2.368 -7.694 0.844
H -4.224 -6.143 3.134
H -4.738 -4.052 -1.127
H -0.017 -1.555 1.036
H -3.897 -0.051 -3.128
H -1.541 3.701 -3.759
H 2.119 1.831 0.464
H 4.358 5.718 -0.340

Bonds of each atom but hydrogen, with their lengths:
C1: O2 2.663, H15 2.050, H16 2.068, H17 2.069
O2: C1 2.663, C3 2.654
C3: O2 2.654, C4 2.815, H18 2.078, H19 2.077
C4: C3 2.815, C5 2.532, H20 2.049
C5: C4 2.532, C6 2.739, H21 2.041
C6: C5 2.739, C7 2.549, H22 2.048
C7: C6 2.549, C8 2.736, H23 2.045
C8: C7 2.736, C9 2.522, H24 2.040
C9: C8 2.522, O10 2.624, H25 2.038
O10: C9 2.624, C11 2.539
C11: O10 2.539, F12 2.490, F13 2.522, F14 2.521
F12: C11 2.490
F13: C11 2.522
F14: C11 2.521

Double bonds: C4=C5, C6=C7, C8=C9

SMILES: COC/C=C/C=C\C=C/OC(F)(F)F

---

15
C4H8ClNO
C 0.995 2.791 -0.628
N -0.862 0.781 -0.860
C -2.677 0.779 1.202
C 0.215 -1.643 -1.376
C 1.872 -2.771 0.689
O 2.383 -1.910 2.684
Cl 3.093 -5.805 -0.267
H 2.228 2.773 -2.277
H 2.158 2.635 1.077
H 0.014 4.599 -0.585
H -1.808 0.473 3.056
H -4.075 -0.695 0.875
H -3.653 2.591 1.227
H -1.269 -3.031 -1.745
H 1.384 -1.566 -3.074

Bonds of each atom but hydrogen, with their lengths:
C1: N2 2.746, H8 2.059, H9 2.070, H10 2.057
N2: C1 2.746, C3 2.747, C4 2.702
C3: N2 2.747, H11 2.070, H12 2.058, H13 2.058
C4: N2 2.702, C5 2.878, H14 2.065, H15 2.063
C5: C4 2.878, O6 2.232, Cl7 3.407
O6: C5 2.232
Cl7: C5 3.407

Double bond: C5=O6

SMILES: CN(C)CC(=O)Cl

---

32
C14H15NO2
O 3.514 -2.705 -0.801
C 0.988 -1.793 -0.691
C 0.759 0.485 1.067
C 2.440 2.604 0.201
C 4.862 2.910 1.196
C 6.459 4.800 0.299
C 5.648 6.413 -1.606
C 3.231 6.130 -2.609
C 1.646 4.241 -1.714
C -0.554 -4.074 0.189
O 0.346 -4.948 2.541
C -3.314 -3.450 0.400
C -4.731 -2.970 -1.766
C -7.258 -2.317 -1.517
N -8.448 -2.123 0.700
C -7.075 -2.608 2.760
C -4.531 -3.270 2.717
H 4.618 -1.285 -1.066
H 0.346 -1.258 -2.584
H 1.252 -0.103 2.979
H -1.208 1.104 1.080
H 5.489 1.675 2.703
H 8.327 5.015 1.097
H 6.881 7.883 -2.302
H 2.582 7.388 -4.080
H -0.236 4.035 -2.490
H -0.316 -5.545 -1.248
H 2.150 -5.077 2.361
H -3.895 -3.117 -3.626
H -8.390 -1.937 -3.180
H -8.063 -2.460 4.545
H -3.518 -3.646 4.446

Bonds of each atom but hydrogen, with their lengths:
O1: C2 2.688, H18 1.818
C2: O1 2.688, C3 2.887, C10 2.891, H19 2.069
C3: C2 2.887, C4 2.840, H20 2.060, H21 2.062
C4: C3 2.840, C5 2.636, C9 2.641
C5: C4 2.636, C6 2.632, H22 2.047
C6: C5 2.632, C7 2.625, H23 2.043
C7: C6 2.625, C8 2.632, H24 2.041
C8: C7 2.632, C9 2.623, H25 2.041
C9: C4 2.641, C8 2.623, H26 2.046
C10: C2 2.891, O11 2.666, C12 2.838, H27 2.070
O11: C10 2.666, H28 1.818
C12: C10 2.838, C13 2.632, C17 2.623
C13: C12 2.632, C14 2.622, H29 2.045
C14: C13 2.622, N15 2.524, H30 2.047
N15: C14 2.524, C16 2.523
C16: N15 2.523, C17 2.629, H31 2.046
C17: C12 2.623, C16 2.629, H32 2.039

Aromatic bonds: C4:C5, C4:C9, C5:C6, C6:C7, C7:C8, C8:C9, C12:C13, C12:C17, C13:C14, C14:N15, N15:C16, C16:C17

SMILES: O[C@H](Cc1ccccc1)[C@@H](O)c1ccncc1

---

24
C9H8F3NO3
O 2.436 1.597 -6.111
C 0.444 1.661 -5.024
O -1.586 2.926 -5.837
C 0.060 0.396 -2.479
C 1.202 2.049 -0.407
C 1.214 0.711 2.095
C 3.196 -0.882 2.764
C 3.102 -2.143 5.064
N 1.198 -1.925 6.705
C -0.696 -0.394 6.048
C -0.776 0.950 3.791
O -2.543 0.045 -1.878
C -3.539 -2.159 -2.645
F -3.195 -2.560 -5.117
F -2.519 -4.134 -1.447
F -5.980 -2.122 -2.170
H -1.115 3.691 -7.427
H 1.036 -1.416 -2.543
H 0.109 3.792 -0.299
H 3.122 2.522 -0.984
H 4.803 -1.134 1.523
H 4.631 -3.384 5.621
H -2.229 -0.235 7.392
H -2.374 2.149 3.367

Bonds of each atom but hydrogen, with their lengths:
O1: C2 2.270
C2: O1 2.270, O3 2.526, C4 2.868
O3: C2 2.526, H17 1.826
C4: C2 2.868, C5 2.886, O12 2.694, H18 2.059
C5: C4 2.886, C6 2.837, H19 2.060, H20 2.060
C6: C5 2.837, C7 2.629, C11 2.626
C7: C6 2.629, C8 2.625, H21 2.046
C8: C7 2.625, N9 2.523, H22 2.047
N9: C8 2.523, C10 2.522
C10: N9 2.522, C11 2.628, H23 2.045
C11: C6 2.626, C10 2.628, H24 2.042
O12: C4 2.694, C13 2.537
C13: O12 2.537, F14 2.528, F15 2.525, F16 2.487
F14: C13 2.528
F15: C13 2.525
F16: C13 2.487

Double bond: O1=C2
Aromatic bonds: C6:C7, C6:C11, C7:C8, C8:N9, N9:C10, C10:C11

SMILES: O=C(O)[C@@H](Cc1ccncc1)OC(F)(F)F